Bond dissociation enthalpies of CC(=O)N(CC=NO)c1cc(N(CN)C2CCCC2)ncc1C, computed (gas phase, 298.15 K, machine-learned potential, ±0.8 kcal/mol)

bond: radicals formed | bond dissociation enthalpy (kcal/mol)
C-C: methyl radical ([CH3]) + Cc1cnc(N(CN)C2CCCC2)cc1N([C]=O)CC=NO | 85.0
C-N: acetyl radical (C[C]=O) + Cc1cnc(N(CN)C2CCCC2)cc1[N]CC=NO | 81.7
C-N: CC(=O)[N]c1cc(N(CN)C2CCCC2)ncc1C + [CH2]C=NO | 64.6
C-C: [CH2]N(C(C)=O)c1cc(N(CN)C2CCCC2)ncc1C + [CH]=NO | 89.4
N-O: CC(=O)N(CC=[N])c1cc(N(CN)C2CCCC2)ncc1C + hydroxyl radical ([OH]) | 60.7
C-N: CC(=O)[N]CC=NO + Cc1[c]cc(N(CN)C2CCCC2)nc1 | 103.2
C-N: CC(=O)N(CC=NO)c1c[c]ncc1C + NC[N]C1CCCC1 | 95.4
C-N: CC(=O)N(CC=NO)c1cc([N]C2CCCC2)ncc1C + [CH2]N | 68.5
C-N: [CH2]N(c1cc(N(CC=NO)C(C)=O)c(C)cn1)C1CCCC1 + amino radical ([NH2]) | 80.0
C-N: CC(=O)N(CC=NO)c1cc([N]CN)ncc1C + [CH]1CCCC1 | 72.1
C-C: CC(=O)N(CC=NO)c1[c]cnc(N(CN)C2CCCC2)c1 + methyl radical ([CH3]) | 103.4
C-H: [CH2]C(=O)N(CC=NO)c1cc(N(CN)C2CCCC2)ncc1C + hydrogen atom ([H]) | 97.8
C-H: CC(=O)N([CH]C=NO)c1cc(N(CN)C2CCCC2)ncc1C + hydrogen atom ([H]) | 79.5
C-H: CC(=O)N(C[C]=NO)c1cc(N(CN)C2CCCC2)ncc1C + hydrogen atom ([H]) | 104.4
O-H: CC(=O)N(CC=N[O])c1cc(N(CN)C2CCCC2)ncc1C + hydrogen atom ([H]) | 82.3
C-H: CC(=O)N(CC=NO)c1[c]c(N(CN)C2CCCC2)ncc1C + hydrogen atom ([H]) | 111.8
C-H: CC(=O)N(CC=NO)c1cc(N([CH]N)C2CCCC2)ncc1C + hydrogen atom ([H]) | 91.5
N-H: CC(=O)N(CC=NO)c1cc(N(C[NH])C2CCCC2)ncc1C + hydrogen atom ([H]) | 101.0
C-H: CC(=O)N(CC=NO)c1cc(N(CN)[C]2CCCC2)ncc1C + hydrogen atom ([H]) | 90.6
C-H: CC(=O)N(CC=NO)c1cc(N(CN)C2[CH]CCC2)ncc1C + hydrogen atom ([H]) | 95.7
C-H: CC(=O)N(CC=NO)c1cc(N(CN)C2C[CH]CC2)ncc1C + hydrogen atom ([H]) | 96.8
C-H: CC(=O)N(CC=NO)c1cc(N(CN)C2CCCC2)n[c]c1C + hydrogen atom ([H]) | 106.9
C-H: [CH2]c1cnc(N(CN)C2CCCC2)cc1N(CC=NO)C(C)=O + hydrogen atom ([H]) | 88.2